# Computed reaction thermochemistry (gas phase, 298.15 K, ±4 kJ/mol)

reaction	type	heat of reaction (kJ/mol)	ΔG (kJ/mol)
CC(O)(O)c1cc(Br)nc(S(C)(=O)=O)c1 ⇌ CC(=O)c1cc(Br)nc(S(C)(=O)=O)c1 + water, O	reverse of the hydration of the carbonyl group	23	-27
COC(C)(O)c1cc(Br)nc(S(C)(=O)=O)c1 ⇌ CC(=O)c1cc(Br)nc(S(C)(=O)=O)c1 + methanol, CO	reverse of the addition of methanol to the carbonyl group	41	-14
CC(=NO)c1cc(Br)nc(S(C)(=O)=O)c1 + water, O ⇌ CC(=O)c1cc(Br)nc(S(C)(=O)=O)c1 + hydroxylamine, NO	reverse of the oxime formation	51	45
CC(=O)c1cc(Br)nc(S(C)(=O)=O)c1Cl + hydrogen chloride, Cl ⇌ CC(=O)c1cc(Br)nc(S(C)(=O)=O)c1 + chlorine, ClCl	reverse of the chlorination of the aromatic ring	83	80
COC(=O)c1cc(CN)nc(C(C)=O)c1 + water, O ⇌ CC(=O)c1cc(C(=O)O)cc(CN)n1 + methanol, CO	reverse of the esterification with methanol	24	19
CC(=O)c1nc(CN)cc(C(=O)O)c1[N+](=O)[O-] + water, O ⇌ CC(=O)c1cc(C(=O)O)cc(CN)n1 + nitric acid, O[N+](=O)[O-]	reverse of the nitration of the aromatic ring with nitric acid	71	63
CN=C(C)c1cc(C(=O)O)cc(CN)n1 + water, O ⇌ CC(=O)c1cc(C(=O)O)cc(CN)n1 + methylamine, CN	reverse of the imine formation with methylamine	6	2
CC(O)(O)c1cc(C(=O)O)cc(CN)n1 ⇌ CC(=O)c1cc(C(=O)O)cc(CN)n1 + water, O	reverse of the hydration of the carbonyl group	19	-31